**Conformers (computed, isolated molecules, atoms numbered as in the SMILES, hydrogens last, ±0.4 kJ/mol)**

C=CN[C@H]1[C@@H](Br)C[C@@H](F)C[C@H]1C#N

| conformer | shape | energy above the lowest (kJ/mol) |
| --- | --- | --- |
| 1 | C1-C2-N3-C4 -146°; C2-N3-C4-C5 148°; N3 on C4 axial; Br6 on C5 equatorial; F9 on C8 equatorial; C12 on C11 equatorial | 0.0 |
| 2 | C1-C2-N3-C4 -17°; C2-N3-C4-C5 163°; N3 on C4 equatorial; Br6 on C5 axial; F9 on C8 axial; C12 on C11 axial | 3.8 |
| 3 | C1-C2-N3-C4 150°; C2-N3-C4-C5 108°; N3 on C4 axial; Br6 on C5 equatorial; F9 on C8 equatorial; C12 on C11 equatorial | 5.9 |
| 4 | C1-C2-N3-C4 -139°; C2-N3-C4-C5 66°; N3 on C4 equatorial; Br6 on C5 axial; F9 on C8 axial; C12 on C11 axial | 9.2 |
| 5 | C1-C2-N3-C4 138°; C2-N3-C4-C5 -91°; N3 on C4 axial; Br6 on C5 equatorial; F9 on C8 equatorial; C12 on C11 equatorial | 16.3 |

COC(=O)c1cnc([C@](C#N)(CNP(C)C)Oc2cnc[nH]2)cn1

| conformer | shape | energy above the lowest (kJ/mol) |
| --- | --- | --- |
| 1 | C1-O2-C3-O4 0°; O2-C3-C5-C6 -179°; N7-C8-C9-C10 43°; C8-C9-C12-N13 -62°; C9-C12-N13-P14 107° | 0.0 |
| 2 | C1-O2-C3-O4 0°; O2-C3-C5-C6 0°; N7-C8-C9-C10 43°; C8-C9-C12-N13 -61°; C9-C12-N13-P14 110° | 3.9 |
| 3 | C1-O2-C3-O4 0°; O2-C3-C5-C6 177°; N7-C8-C9-C10 173°; C8-C9-C12-N13 180°; C9-C12-N13-P14 -137° | 6.3 |
| 4 | C1-O2-C3-O4 0°; O2-C3-C5-C6 -1°; N7-C8-C9-C10 22°; C8-C9-C12-N13 -180°; C9-C12-N13-P14 -107° | 10.4 |
| 5 | C1-O2-C3-O4 0°; O2-C3-C5-C6 176°; N7-C8-C9-C10 45°; C8-C9-C12-N13 -63°; C9-C12-N13-P14 102° | 11.9 |

CN(C)C[S@](C)=O

| conformer | shape | energy above the lowest (kJ/mol) |
| --- | --- | --- |
| 1 | C1-N2-C4-S5 156°; N2-C4-S5-C6 -72° | 0.0 |
| 2 | C1-N2-C4-S5 -67°; N2-C4-S5-C6 -177° | 0.1 |
| 3 | C1-N2-C4-S5 -155°; N2-C4-S5-C6 54° | 1.6 |
| 4 | C1-N2-C4-S5 154°; N2-C4-S5-C6 -178° | 3.9 |
| 5 | C1-N2-C4-S5 66°; N2-C4-S5-C6 -102° | 7.8 |

CC#CC/C(N)=N/C

| conformer | shape | energy above the lowest (kJ/mol) |
| --- | --- | --- |
| 1 | C3-C4-C5-N6 -41°; C4-C5-N6-H14 166° | 0.0 |
| 2 | C3-C4-C5-N6 -45°; C4-C5-N6-H14 27° | 0.0 |

CC#CC/C(N)=N\C

| conformer | shape | energy above the lowest (kJ/mol) |
| --- | --- | --- |
| 1 | C3-C4-C5-N6 -14°; C4-C5-N6-H14 168° | 0.0 |
| 2 | C3-C4-C5-N6 -94°; C4-C5-N6-H14 -34° | 7.9 |

N#C[C@H]1O[C@H]1C(=O)O

| conformer | shape | energy above the lowest (kJ/mol) |
| --- | --- | --- |
| 1 | O4-C5-C6-O7 -166°; C5-C6-O8-H11 176° | 0.0 |
| 2 | O4-C5-C6-O7 16°; C5-C6-O8-H11 -178° | 1.6 |
| 3 | O4-C5-C6-O7 -176°; C5-C6-O8-H11 -3°; hydrogen bond O8-H···O4 2.11 Å | 3.9 |
| 4 | O4-C5-C6-O7 -59°; C5-C6-O8-H11 -12° | 35.1 |